## Conformers, calculated (isolated molecules, atoms numbered as in the SMILES, hydrogens last, machine-learned potential, ±0.1 kcal/mol)

### CC(=O)[C@]1(/N=C\C2CCCCC2)CCC[C@@H]([Si](C)(C)C)CO1

| conformer | shape | energy above the lowest (kcal/mol) |
| --- | --- | --- |
| 1 | C1-C2-C4-N5 -65°; C2-C4-N5-C6 -60°; N5-C6-C7-C8 122°; C15-C16-Si17-C18 74°; C6 on C7 axial | 0.00 |
| 2 | C1-C2-C4-N5 -162°; C2-C4-N5-C6 -66°; N5-C6-C7-C8 127°; C15-C16-Si17-C18 -168°; C6 on C7 axial | 2.88 |
| 3 | C1-C2-C4-N5 -147°; C2-C4-N5-C6 60°; N5-C6-C7-C8 115°; C15-C16-Si17-C18 70°; C6 on C7 equatorial | 3.29 |

### CC(=O)[C@]1(/N=N/c2nccs2)CCCCc2cccc(NO)c21

| conformer | shape | energy above the lowest (kcal/mol) |
| --- | --- | --- |
| 1 | C1-C2-C4-N5 26°; C2-C4-N5-N6 -142°; N5-N6-C7-N8 -179°; C19-C20-N21-O22 -57°; C20-N21-O22-H41 -90°; hydrogen bond O22-H···O3 1.94 Å | 0.00 |
| 2 | C1-C2-C4-N5 28°; C2-C4-N5-N6 -130°; N5-N6-C7-N8 0°; C19-C20-N21-O22 81°; C20-N21-O22-H41 90°; hydrogen bond O22-H···N5 2.11 Å | 2.68 |
| 3 | C1-C2-C4-N5 -42°; C2-C4-N5-N6 -64°; N5-N6-C7-N8 11°; C19-C20-N21-O22 -100°; C20-N21-O22-H41 -117°; hydrogen bond O22-H···O3 1.91 Å | 3.10 |
| 4 | C1-C2-C4-N5 -45°; C2-C4-N5-N6 99°; N5-N6-C7-N8 21°; C19-C20-N21-O22 -94°; C20-N21-O22-H41 -116°; hydrogen bond O22-H···O3 1.88 Å | 3.59 |

### CC(=O)[C@@]1(NC(=O)[C@H](C)/C=N/c2cccc(N)c2)C[C@H](P(C)C)C1

| conformer | shape | energy above the lowest (kcal/mol) |
| --- | --- | --- |
| 1 | C1-C2-C4-N5 32°; C2-C4-N5-C6 65°; C4-N5-C6-O7 -19°; N5-C6-C8-C9 64°; C6-C8-C10-N11 65°; hydrogen bond N5-H···N11 2.07 Å | 0.00 |
| 2 | C1-C2-C4-N5 -32°; C2-C4-N5-C6 -66°; C4-N5-C6-O7 18°; N5-C6-C8-C9 -174°; C6-C8-C10-N11 -62°; hydrogen bond N5-H···N11 2.12 Å | 1.24 |
| 3 | C1-C2-C4-N5 -32°; C2-C4-N5-C6 -67°; C4-N5-C6-O7 19°; N5-C6-C8-C9 -172°; C6-C8-C10-N11 -65°; hydrogen bond N5-H···N11 2.15 Å | 1.27 |
| 4 | C1-C2-C4-N5 -31°; C2-C4-N5-C6 -67°; C4-N5-C6-O7 13°; N5-C6-C8-C9 -179°; C6-C8-C10-N11 -73°; hydrogen bond N5-H···N11 2.18 Å | 1.96 |
| 5 | C1-C2-C4-N5 180°; C2-C4-N5-C6 -178°; C4-N5-C6-O7 -1°; N5-C6-C8-C9 -114°; C6-C8-C10-N11 -121° | 2.98 |

### CC(=O)[C@@]1(NC(=O)[C@H](C)/C=N\c2cccc(N)c2)C[C@H](P(C)C)C1

| conformer | shape | energy above the lowest (kcal/mol) |
| --- | --- | --- |
| 1 | C1-C2-C4-N5 -33°; C2-C4-N5-C6 -63°; C4-N5-C6-O7 14°; N5-C6-C8-C9 -149°; C6-C8-C10-N11 -91° | 0.00 |
| 2 | C1-C2-C4-N5 -33°; C2-C4-N5-C6 -63°; C4-N5-C6-O7 14°; N5-C6-C8-C9 -146°; C6-C8-C10-N11 -91° | 2.56 |
| 3 | C1-C2-C4-N5 -126°; C2-C4-N5-C6 61°; C4-N5-C6-O7 4°; N5-C6-C8-C9 -117°; C6-C8-C10-N11 -101°; hydrogen bond N17-H···O3 2.24 Å | 2.70 |
| 4 | C1-C2-C4-N5 31°; C2-C4-N5-C6 61°; C4-N5-C6-O7 -8°; N5-C6-C8-C9 -168°; C6-C8-C10-N11 -96° | 2.98 |
| 5 | C1-C2-C4-N5 178°; C2-C4-N5-C6 177°; C4-N5-C6-O7 3°; N5-C6-C8-C9 -147°; C6-C8-C10-N11 -114° | 4.77 |